# Deprotonation enthalpies of CC(=O)NC1CC(CO)OC1=O (calculated, gas phase, 298.15 K, ±0.5 kcal/mol)

{"ion_formed": "CC(=O)[N-]C1CC(CO)OC1=O", "atom": "N", "deprotonation_enthalpy_kcal_per_mol": 346.9}
{"ion_formed": "CC(=O)N[C-]1CC(CO)OC1=O", "atom": "C", "deprotonation_enthalpy_kcal_per_mol": 355.0}
{"ion_formed": "CC(=O)NC1CC(C[O-])OC1=O", "atom": "O", "deprotonation_enthalpy_kcal_per_mol": 359.5}
{"ion_formed": "[CH2-]C(=O)NC1CC(CO)OC1=O", "atom": "C", "deprotonation_enthalpy_kcal_per_mol": 367.1}